Bond lengths and angles (computed, isolated molecules, atoms numbered as in the SMILES, hydrogens last)

**O=C[C@@H](CCCO)c1ccc(F)cc1**

| bond | length (Å) |
| --- | --- |
| O1=C2 | 1.210 |
| C2-C3 | 1.513 |
| C3-C4 | 1.530 |
| C4-C5 | 1.527 |
| C5-C6 | 1.521 |
| C6-O7 | 1.412 |
| C3-C8 | 1.517 |
| C8:C9 | 1.393 |
| C9:C10 | 1.391 |
| C10:C11 | 1.382 |
| C11-F12 | 1.342 |
| C11:C13 | 1.384 |
| C13:C14 | 1.389 |
| C14:C8 | 1.397 |

| angle | value (degrees) |
| --- | --- |
| O1-C2-C3 | 125.1 |
| C2-C3-C4 | 114.0 |
| C2-C3-C8 | 105.5 |
| C4-C3-C8 | 112.9 |
| C3-C4-C5 | 114.2 |
| C4-C5-C6 | 115.2 |
| C5-C6-O7 | 112.7 |
| C3-C8-C9 | 121.2 |
| C3-C8-C14 | 119.9 |
| C9-C8-C14 | 118.9 |
| C8-C9-C10 | 121.0 |
| C9-C10-C11 | 118.4 |
| C10-C11-F12 | 118.9 |
| C10-C11-C13 | 122.3 |

**O=C(C[C@@H]1CCCO1)C1C[C@H]2CCCCCC[C@@H]2C1**

| bond | length (Å) |
| --- | --- |
| O1=C2 | 1.214 |
| C2-C3 | 1.522 |
| C3-C4 | 1.527 |
| C4-C5 | 1.530 |
| C5-C6 | 1.526 |
| C6-C7 | 1.518 |
| C7-O8 | 1.429 |
| C2-C9 | 1.515 |
| C9-C10 | 1.535 |
| C10-C11 | 1.531 |
| C11-C12 | 1.528 |
| C12-C13 | 1.524 |
| C13-C14 | 1.524 |
| C14-C15 | 1.533 |
| C15-C16 | 1.536 |
| C16-C17 | 1.530 |
| C17-C18 | 1.531 |
| C18-C19 | 1.553 |
| O8-C4 | 1.437 |
| C19-C9 | 1.529 |
| C18-C11 | 1.548 |

| angle | value (degrees) |
| --- | --- |
| O1-C2-C3 | 120.9 |
| O1-C2-C9 | 122.6 |
| C3-C2-C9 | 116.5 |
| C2-C3-C4 | 112.0 |
| C3-C4-C5 | 115.7 |
| C3-C4-O8 | 109.0 |
| C5-C4-O8 | 106.4 |
| C4-C5-C6 | 102.5 |
| C5-C6-C7 | 100.9 |
| C6-C7-O8 | 105.2 |
| C7-O8-C4 | 109.3 |
| C2-C9-C10 | 111.1 |
| C2-C9-C19 | 113.6 |
| C10-C9-C19 | 103.0 |

**c1ccc(CCc2ccc3cnccc3c2)cc1**

| bond | length (Å) |
| --- | --- |
| C1:C2 | 1.390 |
| C2:C3 | 1.391 |
| C3:C4 | 1.394 |
| C4-C5 | 1.503 |
| C5-C6 | 1.541 |
| C6-C7 | 1.501 |
| C7:C8 | 1.419 |
| C8:C9 | 1.370 |
| C9:C10 | 1.415 |
| C10:C11 | 1.417 |
| C11:N12 | 1.313 |
| N12:C13 | 1.361 |
| C13:C14 | 1.369 |
| C14:C15 | 1.414 |
| C15:C16 | 1.415 |
| C4:C17 | 1.395 |
| C17:C18 | 1.390 |
| C18:C1 | 1.391 |
| C16:C7 | 1.374 |
| C15:C10 | 1.412 |

| angle | value (degrees) |
| --- | --- |
| C2-C1-C18 | 119.6 |
| C1-C2-C3 | 120.1 |
| C2-C3-C4 | 120.8 |
| C3-C4-C5 | 121.1 |
| C3-C4-C17 | 118.6 |
| C5-C4-C17 | 120.3 |
| C4-C5-C6 | 111.8 |
| C5-C6-C7 | 111.6 |
| C6-C7-C8 | 119.5 |
| C6-C7-C16 | 121.2 |
| C8-C7-C16 | 119.2 |
| C7-C8-C9 | 121.1 |
| C8-C9-C10 | 120.0 |
| C9-C10-C11 | 122.6 |